# Computed conformers (gas phase, atoms numbered as in the SMILES, hydrogens last, ±0.1 kcal/mol)

## CS/C=C(/O)COC(C)=O

{"conformer": "1", "shape": "C1-S2-C3-C4 -126°; C3-C4-O5-H15 169°; C3-C4-C6-O7 -103°; C4-C6-O7-C8 -79°; C6-O7-C8-C9 -174°; hydrogen bond O5-H···O10 1.86 Å", "delta_e_kcal_per_mol": 0.00}
{"conformer": "2", "shape": "C1-S2-C3-C4 117°; C3-C4-O5-H15 179°; C3-C4-C6-O7 -113°; C4-C6-O7-C8 -83°; C6-O7-C8-C9 -173°; hydrogen bond O5-H···O10 1.85 Å", "delta_e_kcal_per_mol": 0.17}
{"conformer": "3", "shape": "C1-S2-C3-C4 107°; C3-C4-O5-H15 166°; C3-C4-C6-O7 -138°; C4-C6-O7-C8 83°; C6-O7-C8-C9 -179°", "delta_e_kcal_per_mol": 2.56}
{"conformer": "4", "shape": "C1-S2-C3-C4 128°; C3-C4-O5-H15 162°; C3-C4-C6-O7 -145°; C4-C6-O7-C8 -177°; C6-O7-C8-C9 179°", "delta_e_kcal_per_mol": 2.83}
{"conformer": "5", "shape": "C1-S2-C3-C4 123°; C3-C4-O5-H15 -4°; C3-C4-C6-O7 100°; C4-C6-O7-C8 175°; C6-O7-C8-C9 179°", "delta_e_kcal_per_mol": 3.87}

## CS/C=C(\O)COC(C)=O

{"conformer": "1", "shape": "C1-S2-C3-C4 -112°; C3-C4-O5-H15 2°; C3-C4-C6-O7 -112°; C4-C6-O7-C8 85°; C6-O7-C8-C9 -178°", "delta_e_kcal_per_mol": 0.00}
{"conformer": "2", "shape": "C1-S2-C3-C4 109°; C3-C4-O5-H15 1°; C3-C4-C6-O7 -115°; C4-C6-O7-C8 -176°; C6-O7-C8-C9 180°", "delta_e_kcal_per_mol": 0.41}
{"conformer": "3", "shape": "C1-S2-C3-C4 180°; C3-C4-O5-H15 173°; C3-C4-C6-O7 -108°; C4-C6-O7-C8 -79°; C6-O7-C8-C9 -176°; hydrogen bond O5-H···O10 1.87 Å", "delta_e_kcal_per_mol": 0.66}
{"conformer": "4", "shape": "C1-S2-C3-C4 -46°; C3-C4-O5-H15 173°; C3-C4-C6-O7 -107°; C4-C6-O7-C8 -80°; C6-O7-C8-C9 -174°; hydrogen bond O5-H···O10 1.85 Å", "delta_e_kcal_per_mol": 0.81}
{"conformer": "5", "shape": "C1-S2-C3-C4 47°; C3-C4-O5-H15 176°; C3-C4-C6-O7 -111°; C4-C6-O7-C8 -81°; C6-O7-C8-C9 -174°; hydrogen bond O5-H···O10 1.84 Å", "delta_e_kcal_per_mol": 0.88}

## CS/C=C(/O)Cc1ccco1

{"conformer": "1", "shape": "C1-S2-C3-C4 -121°; C3-C4-O5-H16 -167°; C3-C4-C6-C7 130°; C4-C6-C7-C8 -111°", "delta_e_kcal_per_mol": 0.00}
{"conformer": "2", "shape": "C1-S2-C3-C4 98°; C3-C4-O5-H16 2°; C3-C4-C6-C7 -110°; C4-C6-C7-C8 -110°", "delta_e_kcal_per_mol": 0.36}
{"conformer": "3", "shape": "C1-S2-C3-C4 -101°; C3-C4-O5-H16 -2°; C3-C4-C6-C7 82°; C4-C6-C7-C8 -113°", "delta_e_kcal_per_mol": 0.92}
{"conformer": "4", "shape": "C1-S2-C3-C4 -124°; C3-C4-O5-H16 3°; C3-C4-C6-C7 -106°; C4-C6-C7-C8 -49°", "delta_e_kcal_per_mol": 1.86}

## CS/C=C(\O)Cc1ccco1

{"conformer": "1", "shape": "C1-S2-C3-C4 105°; C3-C4-O5-H16 1°; C3-C4-C6-C7 7°; C4-C6-C7-C8 -101°", "delta_e_kcal_per_mol": 0.00}
{"conformer": "2", "shape": "C1-S2-C3-C4 -104°; C3-C4-O5-H16 -1°; C3-C4-C6-C7 2°; C4-C6-C7-C8 -102°", "delta_e_kcal_per_mol": 0.16}
{"conformer": "3", "shape": "C1-S2-C3-C4 -103°; C3-C4-O5-H16 -1°; C3-C4-C6-C7 -113°; C4-C6-C7-C8 -23°", "delta_e_kcal_per_mol": 1.05}
{"conformer": "4", "shape": "C1-S2-C3-C4 -102°; C3-C4-O5-H16 0°; C3-C4-C6-C7 -112°; C4-C6-C7-C8 -57°", "delta_e_kcal_per_mol": 1.21}
{"conformer": "5", "shape": "C1-S2-C3-C4 56°; C3-C4-O5-H16 -170°; C3-C4-C6-C7 128°; C4-C6-C7-C8 -107°", "delta_e_kcal_per_mol": 4.74}